**Isomers (calculated, isolated molecules, 298.15 K)**

**C11H16N6O4 (±0.9 kcal/mol)**

isomer	ΔH relative to the lowest isomer listed (kcal/mol)
O=C(Nc1oncc1C(=O)O)N[C@]12NCCC[C@H]1NCN2	0.0
CC(=O)N[C@H]1COCN(C/N=C\c2noc(C(N)=O)n2)C1	24.6
CCO[C@H]1NCC[C@]2([N+](=O)[O-])CN[C@]12/N=C/c1conn1	137.3

**C17H17FN2O (±0.9 kcal/mol)**

isomer	ΔH relative to the lowest isomer listed (kcal/mol)
O=C(Nc1ccc2c(c1)CCCCN2)c1ccccc1F	0.0
N/C(=N\c1cccc2ccc(F)cc12)[C@H]1CC[C@H]2C[C@]21O	20.3

**C7H11NO4 (±0.2 kcal/mol)**

isomer	ΔH relative to the lowest isomer listed (kcal/mol)
CO[C@H](O)/C=C/C(=O)NC(C)=O	0.0
CO[C@H](O)/C=C\C(=O)NC(C)=O	0.7

**C13H25F3N3O2P (±0.3 kcal/mol)**

isomer	ΔH relative to the lowest isomer listed (kcal/mol)
C=C(CN)C[P@](C)[C@@]1(C)C[C@](NOCCCO)(C(F)(F)F)N1	0.0
C=C(CN)C[P@](C)[C@]1(C)C[C@@](NOCCCO)(C(F)(F)F)N1	0.8
C=C(CN)C[P@](C)[C@]1(C)C[C@](NOCCCO)(C(F)(F)F)N1	2.2
C=C(CN)C[P@](C)[C@@]1(C)C[C@@](NOCCCO)(C(F)(F)F)N1	2.8

**C8H14BClN4O2 (±0.3 kcal/mol)**

isomer	ΔH relative to the lowest isomer listed (kcal/mol)
OB(O)[C@H]1C[C@@H](Nc2nnc[nH]2)CC[C@@H]1Cl	0.0
OB(O)[C@H]1C[C@H](Nc2nnc[nH]2)CC[C@H]1Cl	0.6
OB(O)[C@H]1C[C@H](Nc2nnc[nH]2)CC[C@@H]1Cl	1.0
OB(O)[C@H]1C[C@@H](Nc2nnc[nH]2)CC[C@H]1Cl	3.0

**C6H8BrNO3 (±0.2 kcal/mol)**

isomer	ΔH relative to the lowest isomer listed (kcal/mol)
O=C1CC[C@H](Br)C[C@H]1[N+](=O)[O-]	0.0
O=C1CC[C@H](Br)C[C@@H]1[N+](=O)[O-]	1.4

**C14H23BN2O5S (±0.3 kcal/mol)**

isomer	ΔH relative to the lowest isomer listed (kcal/mol)
COc1c[nH]cc1NC[C@H]1[C@H]2C[C@H](B(O)O)[C@H](S(C)(=O)=O)C[C@@H]12	0.0
COc1c[nH]cc1NC[C@H]1[C@H]2C[C@H](S(C)(=O)=O)[C@@H](B(O)O)C[C@H]12	24.7

**C11H16FN5O3 (±0.3 kcal/mol)**

isomer	ΔH relative to the lowest isomer listed (kcal/mol)
CO[C@H]1CN[C@]2(C(=O)c3nc(F)co3)[C@H]1NC[C@@H]2NN	0.0
CO[C@H]1CN[C@]2(C(=O)c3nc(F)co3)[C@H](NN)CN[C@H]12	1.6
CO[C@H]1CN[C@@]2(C(=O)c3nc(F)co3)[C@H](NN)CN[C@@H]12	1.6
CO[C@H]1CN[C@]2(C(=O)c3nc(F)co3)[C@H](NN)CN[C@@H]12	15.9